Heats of reaction, computed (gas phase, 298.15 K, ±3 kJ/mol)

reaction	heat of reaction (kJ/mol)	Gibbs energy of reaction (kJ/mol)
CC(=O)OCC(O)CC=O + chlorine (ClCl) = CC(=O)OCC(O)(Cl)CC=O + hydrogen chloride (Cl)	-139	-137
CC(=O)OCC(O)CC=O + methane (C) = CC(=O)OCC(C)O + acetaldehyde (CC=O)	10	-4
CC(=O)OCC(O)CCN = CC(=O)OCC(=O)CCN + hydrogen ([H][H])	64	28
CC(=O)OCC(O)CCN = CC(=O)OC=CCCN + water (O)	50	0
CC(=O)OCC(O)CCc1ccccc1 + nitric acid (O[N+](=O)[O-]) = CC(=O)OCC(O)CCc1cccc([N+](=O)[O-])c1 + water (O)	-131	-123
CC(=O)OCC(O)CCc1ccccc1 + chlorine (ClCl) = O=C(CCl)OCC(O)CCc1ccccc1 + hydrogen chloride (Cl)	-94	-89
CC(=O)OCC(O)CN + methane (C) = CC(=O)OCCO + ethylamine (CCN)	31	22
CC(=O)OCC(O)CN + chlorine (ClCl) = NCC(O)COC(=O)CCl + hydrogen chloride (Cl)	-95	-92
CC(C)(C)CC(O)CC(C)(C)C + chlorine (ClCl) = CC(C)(C)CC(O)CC(C)(C)CCl + hydrogen chloride (Cl)	-128	-124
CC(C)(C)CC(O)CC(C)(C)C + methane (C) = ethane (CC) + CC(C)CC(O)CC(C)(C)C	14	8
CC(C)(C)CC(O)CC(F)(F)F = CC(C)(C)CC=CC(F)(F)F + water (O)	44	-6
CC(C)(C)CC(O)CC(F)(F)F = CC(C)(C)CC(=O)CC(F)(F)F + hydrogen ([H][H])	67	30
CC(C)(C)CC(O)CON=O + water (O) = CC(C)(C)CC(O)CO + O=NO	19	15
CC(C)(C)CC(O)CON=O + methane (C) = CC(O)CC(C)(C)C + methyl nitrite (CON=O)	27	15
CC(C)(C)CC(O)CP(=O)(O)O = CC(C)(C)C=CCP(=O)(O)O + water (O)	49	-4
CC(C)(C)CC(O)CP(=O)(O)O + chlorine (ClCl) = CC(C)(CCl)CC(O)CP(=O)(O)O + hydrogen chloride (Cl)	-119	-114